Isomers of C8H13NO3, calculated (gas phase, 298.15 K, ±0.5 kcal/mol)

isomer	enthalpy above the lowest of these (kcal/mol)
CC(=O)O[C@@H]1CCN(C(C)=O)C1	0.0
COC(=O)[C@@H]1CCN(C(C)=O)C1	4.7
COC(=O)N1CC[C@@H](C(C)=O)C1	9.4
CC(=O)ON1CC[C@@H](C(C)=O)C1	46.6